Molecules relaxed and distorted, calculated positions (bohr). Atoms in the order of the SMILES, hydrogens last

# C[C@@H](N)Cl

0.0164 hartree higher:
10
positions
C 0.898 0.258 1.891
C -0.895 0.241 -0.196
N 0.495 0.389 -2.569
Cl -3.072 -2.316 0.086
H -0.286 0.142 3.734
H 2.029 -1.436 1.893
H 2.122 1.726 2.042
H -2.209 1.984 -0.067
H -0.738 0.407 -4.056
H 1.496 -1.273 -2.771

Relaxed:
10
positions
C 0.899 0.197 1.995
C -0.889 0.306 -0.224
N 0.423 0.301 -2.554
Cl -3.123 -2.366 0.087
H -0.140 0.198 3.765
H 2.030 -1.520 1.903
H 2.152 1.828 1.928
H -2.125 1.938 -0.135
H -0.768 0.350 -4.043
H 1.544 -1.235 -2.722

# CS(=O)(=O)/C=N\C(=O)Cc1cccs1

Relaxed:
23
positions
C -0.176 4.142 -5.273
S -1.016 1.240 -3.877
O -1.729 -0.519 -5.802
O -2.645 1.751 -1.770
C 1.950 0.125 -2.595
N 2.800 0.785 -0.478
C 1.648 2.613 1.094
O 1.966 4.835 0.706
C 0.273 1.590 3.389
C -0.015 -1.216 3.512
C -1.917 -2.659 2.521
C -1.542 -5.288 2.911
C 0.639 -5.794 4.195
S 2.238 -3.081 4.926
H 0.538 5.378 -3.794
H -1.906 4.887 -6.100
H 1.227 3.800 -6.734
H 2.939 -1.223 -3.787
H 1.266 2.328 5.038
H -1.577 2.491 3.346
H -3.506 -1.848 1.528
H -2.835 -6.734 2.280
H 1.378 -7.603 4.760

0.0341 hartree higher:
23
positions
C -0.176 4.142 -5.273
S -1.016 1.240 -3.877
O -1.729 -0.519 -5.802
O -2.645 1.751 -1.770
C 1.950 0.125 -2.595
N 2.800 0.785 -0.478
C 1.648 2.613 1.094
O 1.966 4.835 0.706
C 0.644 1.410 3.397
C -0.015 -1.216 3.512
C -1.917 -2.659 2.521
C -1.542 -5.288 2.911
C 0.639 -5.794 4.195
S 2.238 -3.081 4.926
H 0.538 5.378 -3.794
H -1.906 4.887 -6.100
H 1.227 3.800 -6.734
H 2.939 -1.223 -3.787
H 1.266 2.328 5.038
H -1.577 2.491 3.346
H -3.506 -1.848 1.528
H -2.835 -6.734 2.280
H 1.378 -7.603 4.760